**Enthalpies of isomers, computed (isolated molecules, 298.15 K, machine-learned potential, ±1 kJ/mol)**

C11H19N

isomer	enthalpy above the lowest of these (kJ/mol)
C1C[C@H]2C[C@H]3CNCC[C@H]3[C@@H]2C1	44.4
C1C[C@H]2C[C@H]3CNCC[C@H]3[C@H]2C1	11.2
C1C[C@H]2C[C@H]3CNCC[C@@H]3[C@@H]2C1	70.8
C1C[C@H]2C[C@H]3CNCC[C@@H]3[C@H]2C1	0.0

C16H16O

isomer	enthalpy above the lowest of these (kJ/mol)
C1=C[C@H](c2ccccc2)[C@@H](c2ccco2)CC1	0.0
C1=C[C@H](c2ccccc2)[C@H](c2ccco2)CC1	2.2